**Computed conformers (gas phase, atoms numbered as in the SMILES, hydrogens last, from a machine-learned potential, ±0.004 eV)**

**O=C(c1nccnn1)[C@]1(O)CCCCNC1**

| conformer | shape | ΔE (eV) |
| --- | --- | --- |
| 1 | O1-C2-C3-N4 -63°; O1-C2-C9-O10 156°; C2-C9-O10-H19 149°; hydrogen bond O10-H···N15 2.03 Å | 0.000 |
| 2 | O1-C2-C3-N4 57°; O1-C2-C9-O10 -153°; C2-C9-O10-H19 152°; hydrogen bond O10-H···N15 2.03 Å | 0.037 |
| 3 | O1-C2-C3-N4 111°; O1-C2-C9-O10 161°; C2-C9-O10-H19 150°; hydrogen bond O10-H···N15 2.03 Å | 0.037 |
| 4 | O1-C2-C3-N4 -2°; O1-C2-C9-O10 3°; C2-C9-O10-H19 -3°; hydrogen bond O10-H···O1 1.93 Å | 0.051 |
| 5 | O1-C2-C3-N4 -145°; O1-C2-C9-O10 -11°; C2-C9-O10-H19 12°; hydrogen bond O10-H···O1 1.96 Å | 0.092 |

**C#CC/C=C/C(=O)CC1CCC1**

| conformer | shape | ΔE (eV) |
| --- | --- | --- |
| 1 | C2-C3-C4-C5 0°; C4-C5-C6-O7 1°; C5-C6-C8-C9 177°; C6-C8-C9-C10 -175° | 0.000 |
| 2 | C2-C3-C4-C5 0°; C4-C5-C6-O7 179°; C5-C6-C8-C9 -178°; C6-C8-C9-C10 175° | 0.017 |
| 3 | C2-C3-C4-C5 -125°; C4-C5-C6-O7 180°; C5-C6-C8-C9 -176°; C6-C8-C9-C10 176° | 0.035 |
| 4 | C2-C3-C4-C5 0°; C4-C5-C6-O7 178°; C5-C6-C8-C9 -80°; C6-C8-C9-C10 -168° | 0.037 |

**C=C[C@H](O/C=C\c1ccc(C)cc1)S(C)(=O)=O**

| conformer | shape | ΔE (eV) |
| --- | --- | --- |
| 1 | C1-C2-C3-O4 -4°; C2-C3-O4-C5 157°; C3-O4-C5-C6 169°; C5-C6-C7-C8 -177°; C2-C3-S14-C15 68° | 0.000 |
| 2 | C1-C2-C3-O4 -3°; C2-C3-O4-C5 157°; C3-O4-C5-C6 169°; C5-C6-C7-C8 -175°; C2-C3-S14-C15 69° | 0.000 |
| 3 | C1-C2-C3-O4 4°; C2-C3-O4-C5 86°; C3-O4-C5-C6 -178°; C5-C6-C7-C8 -174°; C2-C3-S14-C15 -179° | 0.083 |
| 4 | C1-C2-C3-O4 -162°; C2-C3-O4-C5 157°; C3-O4-C5-C6 165°; C5-C6-C7-C8 10°; C2-C3-S14-C15 62° | 0.084 |
| 5 | C1-C2-C3-O4 -155°; C2-C3-O4-C5 158°; C3-O4-C5-C6 178°; C5-C6-C7-C8 -173°; C2-C3-S14-C15 60° | 0.084 |

**C[C@H](Cl)CCc1ccc(Cl)cc1**

| conformer | shape | ΔE (eV) |
| --- | --- | --- |
| 1 | C1-C2-C4-C5 -177°; C2-C4-C5-C6 59°; C4-C5-C6-C7 -102° | 0.000 |
| 2 | C1-C2-C4-C5 -175°; C2-C4-C5-C6 176°; C4-C5-C6-C7 -92° | 0.042 |
| 3 | C1-C2-C4-C5 -64°; C2-C4-C5-C6 -59°; C4-C5-C6-C7 -66° | 0.065 |
| 4 | C1-C2-C4-C5 -64°; C2-C4-C5-C6 -175°; C4-C5-C6-C7 -87° | 0.083 |
| 5 | C1-C2-C4-C5 66°; C2-C4-C5-C6 -70°; C4-C5-C6-C7 -60° | 0.112 |

**O=CCCc1cccc(-c2ccccc2)c1**

| conformer | shape | ΔE (eV) |
| --- | --- | --- |
| 1 | O1-C2-C3-C4 11°; C2-C3-C4-C5 75°; C3-C4-C5-C6 83°; C8-C9-C10-C11 -143° | 0.000 |
| 2 | O1-C2-C3-C4 0°; C2-C3-C4-C5 -180°; C3-C4-C5-C6 88°; C8-C9-C10-C11 -39° | 0.013 |
| 3 | O1-C2-C3-C4 0°; C2-C3-C4-C5 179°; C3-C4-C5-C6 -82°; C8-C9-C10-C11 -38° | 0.018 |
| 4 | O1-C2-C3-C4 11°; C2-C3-C4-C5 76°; C3-C4-C5-C6 -97°; C8-C9-C10-C11 -39° | 0.018 |
| 5 | O1-C2-C3-C4 -12°; C2-C3-C4-C5 -77°; C3-C4-C5-C6 -85°; C8-C9-C10-C11 -143° | 0.020 |

**C[S@](=O)C(O)(O)Cc1ccc(Cl)cc1**

| conformer | shape | ΔE (eV) |
| --- | --- | --- |
| 1 | C1-S2-C4-O5 145°; S2-C4-O5-H18 -29°; S2-C4-O6-H19 82°; S2-C4-C7-C8 60°; C4-C7-C8-C9 -102°; hydrogen bond O5-H···O3 1.85 Å | 0.000 |
| 2 | C1-S2-C4-O5 64°; S2-C4-O5-H18 37°; S2-C4-O6-H19 -56°; S2-C4-C7-C8 -46°; C4-C7-C8-C9 -59°; hydrogen bond O5-H···O3 2.00 Å | 0.008 |
| 3 | C1-S2-C4-O5 -45°; S2-C4-O5-H18 89°; S2-C4-O6-H19 29°; S2-C4-C7-C8 65°; C4-C7-C8-C9 79°; hydrogen bond O6-H···O3 1.89 Å | 0.039 |
| 4 | C1-S2-C4-O5 -175°; S2-C4-O5-H18 -62°; S2-C4-O6-H19 36°; S2-C4-C7-C8 -176°; C4-C7-C8-C9 -90°; hydrogen bond O6-H···O3 1.99 Å | 0.047 |
| 5 | C1-S2-C4-O5 -46°; S2-C4-O5-H18 -165°; S2-C4-O6-H19 30°; S2-C4-C7-C8 175°; C4-C7-C8-C9 80°; hydrogen bond O6-H···O3 1.94 Å | 0.047 |